## Computed enthalpies of isomers (gas phase, 298.15 K)

### C9H17NO2 (±0.9 kJ/mol)

| isomer | enthalpy above the lowest of these (kJ/mol) |
| --- | --- |
| COCC/N=C(\CC1CC1)OC | 0 |
| COCC/N=C(/CC1CC1)OC | 22 |

### C14H27ClFN2OPS (±1.3 kJ/mol)

| isomer | enthalpy above the lowest of these (kJ/mol) |
| --- | --- |
| CN(C)[C@@H]1C[C@@H](F)[C@@H]2N[C@@]([C@@H](Cl)CO)(P(C)C)CC[C@@H]2S1 | 0 |
| CN(C)[C@@H]1C[C@H](F)[C@@H]2N[C@]([C@@H](Cl)CO)(P(C)C)CC[C@@H]2S1 | 4 |
| CN(C)[C@@H]1C[C@@H](F)[C@@H]2N[C@]([C@H](Cl)CO)(P(C)C)CC[C@@H]2S1 | 6 |
| CN(C)[C@@H]1C[C@@H](F)[C@H]2N[C@@]([C@@H](Cl)CO)(P(C)C)CC[C@H]2S1 | 8 |

### C3H6BrNS (±0.7 kJ/mol)

| isomer | enthalpy above the lowest of these (kJ/mol) |
| --- | --- |
| CS[N@@]1C[C@@H]1Br | 0 |
| CS[N@@]1C[C@H]1Br | 6 |

### C11H16O2 (±1 kJ/mol)

| isomer | enthalpy above the lowest of these (kJ/mol) |
| --- | --- |
| C=C(C)[C@@H]1COC(=O)[C@H]1C1CCC1 | 0 |
| C=C(C)[C@@H]1COC(=O)[C@@H]1C1CCC1 | 1 |

### C10H9FO3S2 (±1.1 kJ/mol)

| isomer | enthalpy above the lowest of these (kJ/mol) |
| --- | --- |
| O=C(C[C@@H]1O[C@H](C(=O)F)[C@H]1S)c1cccs1 | 0 |
| O=C(C[C@@H]1O[C@@H](C(=O)F)[C@H]1S)c1cccs1 | 3 |
| O=C(C[C@@H]1O[C@H](C(=O)F)[C@@H]1S)c1cccs1 | 4 |
| O=C(C[C@@H]1O[C@@H](C(=O)F)[C@@H]1S)c1cccs1 | 4 |

### C15H22N2O2S (±1.3 kJ/mol)

| isomer | enthalpy above the lowest of these (kJ/mol) |
| --- | --- |
| O=S(=O)(Nc1cccnc1)[C@@H]1CC[C@H]2CCCC[C@@H]2C1 | 0 |
| O=S(=O)(Nc1cccnc1)[C@@H]1CC[C@H]2CCCC[C@H]2C1 | 11 |
| O=S(=O)(Nc1cccnc1)[C@@H]1CC[C@@H]2CCCC[C@H]2C1 | 14 |
| O=S(=O)(Nc1cccnc1)[C@@H]1CC[C@@H]2CCCC[C@@H]2C1 | 16 |

### C9H12N2O6 (±3 kJ/mol)

| isomer | enthalpy above the lowest of these (kJ/mol) |
| --- | --- |
| COC(=O)[C@@H](O)[C@@](O)(OC1CC1)c1conn1 | 0 |
| NC(=O)[C@@H](C=O)[C@H](CO)[C@@]1(C=O)C[C@@H]1[N+](=O)[O-] | 56 |

### C9H18BBrN2O5S2 (±1.3 kJ/mol)

| isomer | enthalpy above the lowest of these (kJ/mol) |
| --- | --- |
| O=S(=O)(N[C@@]1(N[C@@H](Br)B(O)O)CCCCO1)[C@H]1CCS1 | 0 |
| O=S(=O)(N[C@@]1(N[C@@H](Br)B(O)O)CCCCO1)[C@@H]1CCS1 | 13 |
| O=S(=O)(N[C@@]1(N[C@H](Br)B(O)O)CCCCO1)[C@@H]1CCS1 | 15 |
| O=S(=O)(N[C@@]1(N[C@H](Br)B(O)O)CCCCO1)[C@H]1CCS1 | 32 |